# Electron affinities of radicals, calculated (isolated molecules, 298.15 K, machine-learned potential, ±0.5 kcal/mol)

radical	anion	electron affinity (kcal/mol)
CS(=O)(=O)C1CC[N]C1	CS(=O)(=O)C1CC[N-]C1	34.6
CC(=O)COC(=O)[C](O)Cc1ccccc1	CC(=O)COC(=O)[C-](O)Cc1ccccc1	39.6
CS(=O)(=O)[C]1CCNC1	CS(=O)(=O)[C-]1CCNC1	43.2
CC(=O)C(=O)[CH]S	CC(=O)C(=O)[CH-]S	51.4
CC(=O)[CH]OC(=O)C(O)Cc1ccccc1	CC(=O)[CH-]OC(=O)C(O)Cc1ccccc1	54.1
[CH2]C(=O)COC(=O)C(O)Cc1ccccc1	[CH2-]C(=O)COC(=O)C(O)Cc1ccccc1	55.4
[CH2]C(=O)C(=O)CS	[CH2-]C(=O)C(=O)CS	60.4
CC(=O)COC(=O)C([O])Cc1ccccc1	CC(=O)COC(=O)C([O-])Cc1ccccc1	64.9
CC(=O)C(=O)C[S]	CC(=O)C(=O)C[S-]	65.1